Reaction enthalpies from bond strengths (calculated, isolated molecules, 298.15 K, bond dissociation enthalpies in kJ/mol, ±2 kJ/mol):

CC(C)(C)COC=O + Cl → O=COCl + CC(C)(C)C
Broken: O-C in CC(C)(C)COC=O 389.9, Cl-H in Cl 431.1
Formed: O-Cl in O=COCl 207.0, C-H in CC(C)(C)C 428.9
ΔH = 821.0 - 635.9 = 185.1 kJ/mol